Calculated positions (Å), relaxed positions (Å), forces (eV/Å, ±0.009) and work on the way back, half of force times distance (eV), distorted molecules. Atoms in the order of the SMILES, hydrogens last

CC(=O)O[C@@H]1NC(=O)[C@@H]1C(C)C:

25
positions, relaxed positions, forces, work
C 2.673 -0.122 -2.454 2.639 -0.113 -2.475 -2.863 0.068 0.113 0.048
C 1.845 -1.105 -1.595 1.848 -1.071 -1.640 0.626 1.337 -1.405 0.055
O 1.857 -2.300 -1.731 1.868 -2.273 -1.732 -0.150 0.121 0.458 0.001
O 1.049 -0.418 -0.737 1.076 -0.419 -0.744 0.696 -0.512 -0.332 0.011
C 0.309 -1.293 0.092 0.313 -1.284 0.100 1.146 0.006 1.077 0.007
N -0.715 -1.978 -0.571 -0.728 -1.999 -0.584 -0.504 -2.077 -1.660 0.036
C -1.727 -1.359 0.085 -1.767 -1.368 0.058 -4.059 -0.822 -1.336 0.103
O -2.956 -1.479 -0.015 -2.959 -1.488 -0.018 2.367 0.247 0.384 -0.005
C -0.788 -0.542 0.857 -0.781 -0.519 0.886 0.917 1.875 1.936 0.053
C -0.863 0.994 0.777 -0.869 0.995 0.767 -0.528 -0.170 0.004 0.001
C 0.300 1.674 1.501 0.288 1.655 1.506 -0.890 -0.845 0.028 0.013
C -2.230 1.472 1.314 -2.209 1.473 1.315 2.008 0.486 0.606 0.022
H 3.246 -0.659 -3.147 3.250 -0.667 -3.178 0.778 -0.717 -0.848 0.018
H 1.975 0.581 -2.999 1.961 0.550 -3.006 0.636 -0.888 0.597 0.007
H 3.265 0.484 -1.837 3.265 0.501 -1.832 0.930 0.763 0.911 0.009
H 1.016 -1.930 0.661 1.002 -1.906 0.666 -0.414 0.421 -0.275 0.007
H -0.682 -2.786 -1.212 -0.678 -2.779 -1.217 -0.026 0.849 0.665 0.001
H -0.820 -0.795 1.914 -0.805 -0.817 1.936 0.067 -0.261 0.163 0.005
H -0.805 1.241 -0.271 -0.807 1.256 -0.291 0.003 0.252 -0.478 0.007
H 1.229 1.327 1.105 1.251 1.341 1.107 0.694 0.038 -0.303 0.008
H 0.208 2.740 1.436 0.224 2.741 1.423 0.095 0.537 -0.154 0.002
H 0.269 1.403 2.545 0.254 1.400 2.567 0.003 -0.050 0.498 0.006
H -2.302 2.546 1.201 -2.298 2.553 1.205 0.025 0.275 0.065 0.001
H -2.305 1.229 2.370 -2.291 1.238 2.378 -0.129 -0.013 0.147 0.000
H -3.017 1.039 0.793 -3.042 0.998 0.802 -1.427 -0.919 -0.863 0.033

Sum of the work: 0.447 eV. Energy above the relaxed shape: 0.442 eV

O=C1N[C@@H](F)[C@@H]1C1CCC1:

20
positions, relaxed positions, forces, work
O -1.045 0.073 -2.388 -1.059 0.075 -2.349 2.629 -0.712 1.767 0.015
C 0.025 -0.266 -1.824 -0.015 -0.245 -1.851 -4.844 2.424 -2.704 0.159
N 0.758 -1.356 -2.022 0.792 -1.351 -2.013 2.254 0.438 1.729 0.047
C 1.712 -0.970 -0.997 1.720 -0.990 -0.983 1.162 -1.326 0.881 0.024
F 3.013 -0.787 -1.493 2.995 -0.779 -1.456 -0.954 -0.133 0.313 0.014
C 0.923 0.341 -0.759 0.908 0.300 -0.745 -1.441 -2.664 1.164 0.074
C 0.254 0.513 0.625 0.269 0.484 0.610 0.802 -1.123 -1.134 0.031
C -0.843 1.551 0.756 -0.857 1.532 0.756 -1.524 -2.304 -0.659 0.033
C -1.541 0.548 1.746 -1.547 0.575 1.752 -0.179 1.042 0.780 0.017
C -0.697 -0.608 1.167 -0.722 -0.580 1.141 -0.892 1.509 -1.341 0.050
H 0.682 -2.198 -2.519 0.681 -2.192 -2.554 -0.424 -0.902 -0.753 0.011
H 1.786 -1.722 -0.142 1.802 -1.692 -0.156 0.027 1.110 -1.047 0.024
H 1.436 1.183 -1.056 1.469 1.180 -1.059 1.131 1.795 -0.716 0.017
H 1.044 0.668 1.333 1.046 0.668 1.356 0.417 0.251 0.539 0.007
H -0.587 2.497 1.093 -0.582 2.527 1.099 0.464 1.761 0.671 0.030
H -1.439 1.611 -0.175 -1.425 1.609 -0.171 0.384 0.026 0.420 0.004
H -1.277 0.791 2.792 -1.241 0.779 2.777 0.076 -0.197 -0.466 0.006
H -2.633 0.525 1.711 -2.630 0.496 1.711 0.176 -0.313 -0.163 0.005
H -1.264 -1.047 0.338 -1.267 -1.052 0.323 0.200 -0.085 0.084 -0.001
H -0.352 -1.371 1.814 -0.337 -1.347 1.809 0.533 -0.596 0.636 -0.005

Sum of the work: 0.560 eV. Energy above the relaxed shape: 0.561 eV

O=[N+]([O-])CC#COc1ccccc1:

20
positions, relaxed positions, forces, work
O -1.221 2.669 3.997 -1.288 2.709 3.989 -0.096 0.487 0.159 0.012
N -0.954 2.091 2.941 -0.943 2.142 2.966 2.369 9.587 2.721 0.292
O -1.178 1.026 2.724 -1.125 0.969 2.705 -1.810 -9.240 -2.723 0.241
C -0.144 3.028 1.949 -0.212 3.019 1.969 -5.878 0.498 -1.447 0.183
C 0.067 2.281 0.755 0.100 2.313 0.745 0.991 -0.937 -2.317 0.013
C 0.297 1.657 -0.270 0.343 1.694 -0.255 0.362 1.696 0.387 0.043
O 0.649 1.142 -1.445 0.618 1.042 -1.344 -0.888 -1.730 1.973 0.200
C 0.463 -0.318 -1.338 0.428 -0.347 -1.311 0.075 1.935 -0.059 -0.030
C -0.095 -0.918 -0.255 -0.130 -0.992 -0.222 -1.503 -2.966 2.094 0.171
C -0.300 -2.401 -0.338 -0.284 -2.375 -0.289 -0.106 5.382 2.718 0.136
C 0.096 -3.047 -1.413 0.112 -3.080 -1.418 -0.450 -4.869 -1.169 0.080
C 0.647 -2.456 -2.500 0.670 -2.401 -2.498 0.610 4.540 0.644 0.133
C 0.847 -1.019 -2.433 0.831 -1.024 -2.452 0.265 -2.880 -1.966 0.024
H -0.927 3.960 1.772 -0.870 3.870 1.816 2.095 -2.331 0.504 0.176
H 0.645 3.347 2.492 0.672 3.359 2.503 2.616 0.914 1.530 0.049
H -0.447 -0.430 0.702 -0.435 -0.436 0.654 0.594 -0.324 -1.516 0.041
H -0.743 -2.865 0.523 -0.717 -2.896 0.553 -0.077 -0.199 0.055 0.003
H -0.095 -4.161 -1.398 -0.011 -4.153 -1.457 0.386 1.297 -0.308 0.030
H 0.940 -2.948 -3.361 0.981 -2.943 -3.378 0.469 -0.998 -1.405 0.019
H 1.279 -0.526 -3.293 1.261 -0.472 -3.274 -0.024 0.138 0.127 0.005

Sum of the work: 1.819 eV. Energy above the relaxed shape: 1.812 eV

C/N=C(\C[Si](C)(C)C)C(=O)O:

26
positions, relaxed positions, forces, work
C 1.587 1.406 -2.155 1.565 1.392 -1.986 3.087 -1.182 4.570 0.360
N 1.212 2.058 -0.642 1.114 2.014 -0.759 -4.524 -2.386 -3.508 0.479
C -0.038 1.660 -0.211 0.044 1.637 -0.175 6.106 3.176 2.332 0.256
C -0.900 0.532 -0.374 -0.907 0.551 -0.521 -0.245 0.605 -7.164 0.533
Si -0.617 -1.097 0.245 -0.484 -1.111 0.295 5.834 -3.356 2.194 0.466
C 1.194 -1.798 -0.486 1.099 -1.769 -0.448 -2.415 0.451 -0.874 0.105
C -1.852 -2.407 -0.120 -1.900 -2.267 -0.075 -1.448 5.636 7.190 0.591
C -0.137 -0.953 2.120 -0.271 -0.887 2.130 -10.173 -2.597 -2.984 0.581
C -0.324 2.491 1.115 -0.267 2.419 1.094 -0.454 -0.855 -0.828 0.027
O -1.384 2.202 1.668 -1.246 2.216 1.761 2.485 1.869 0.124 0.190
O 0.688 3.430 1.413 0.642 3.343 1.390 -4.264 -1.481 1.759 0.142
H 1.741 2.195 -2.910 1.610 2.156 -2.760 -0.550 -0.443 0.563 0.087
H 0.977 0.474 -2.384 0.941 0.568 -2.330 0.777 1.596 0.086 0.063
H 2.724 1.050 -1.736 2.578 1.025 -1.835 -2.948 0.616 -1.890 0.301
H -1.831 0.812 -0.070 -1.894 0.832 -0.152 -2.746 0.906 0.959 0.056
H -1.078 0.461 -1.700 -0.968 0.400 -1.599 0.462 -0.180 3.598 0.213
H 1.353 -2.827 -0.024 1.361 -2.725 0.008 0.074 1.461 -0.607 0.065
H 2.052 -1.045 -0.348 1.932 -1.083 -0.276 -1.289 -1.414 -0.433 0.089
H 0.807 -1.942 -1.591 1.009 -1.927 -1.524 1.616 0.169 1.675 0.221
H -2.057 -2.319 -1.024 -2.051 -2.376 -1.150 -1.573 -0.430 -8.332 0.532
H -1.723 -3.289 0.342 -1.709 -3.259 0.337 0.379 -3.039 1.232 -0.046
H -2.808 -1.814 0.319 -2.830 -1.899 0.360 1.571 -1.690 -0.391 0.047
H 0.603 -0.404 2.286 0.596 -0.267 2.362 6.252 4.518 1.597 0.348
H -1.155 -0.435 2.421 -1.144 -0.408 2.573 2.021 -0.434 0.206 0.021
H -0.213 -1.881 2.608 -0.123 -1.855 2.612 0.496 -1.208 0.580 0.008
H 1.314 3.252 0.741 1.300 3.281 0.669 1.468 -0.314 -1.653 0.045

Sum of the work: 5.780 eV. Energy above the relaxed shape: 6.065 eV